Computed conformers of C=C(C)[C@@H](C)N (gas phase, atoms numbered as in the SMILES, hydrogens last, ±0.1 kcal/mol):

conformer  shape                                 ΔE (kcal/mol)
1          C1-C2-C4-C5 123°; C2-C4-N6-H16 -178°  0.00
2          C1-C2-C4-C5 -8°; C2-C4-N6-H16 -68°    0.82
3          C1-C2-C4-C5 105°; C2-C4-N6-H16 -72°   1.79